**Computed molecules in contact (gas phase, best geometry found, against the relaxed molecules far apart, machine-learned potential, ±0.1 kcal/mol)**

| pair | interaction energy (kcal/mol) | closest contact |
| --- | --- | --- |
| CCCCCF with hydrogen sulfide (S) | -2.3 | F···H 2.26 Å |